## Conformers of COC(=O)c1ncsn1, computed (isolated molecules, atoms numbered as in the SMILES, hydrogens last, machine-learned potential, ±0.4 kJ/mol)

| conformer | shape | energy above the lowest (kJ/mol) |
| --- | --- | --- |
| 1 | C1-O2-C3-O4 0°; O2-C3-C5-N6 180° | 0.0 |
| 2 | C1-O2-C3-O4 0°; O2-C3-C5-N6 -1° | 1.1 |